**Electron affinities of radicals, calculated (gas phase, 298.15 K, ±0.5 kcal/mol)**

radical	anion	electron affinity (kcal/mol)
[NH]CC1CC(=O)N(Br)C1	[NH-]CC1CC(=O)N(Br)C1	32.9
N[CH]C(=O)NCC(N)=O	N[CH-]C(=O)NCC(N)=O	35.9
NCC(=O)N[CH]C(N)=O	NCC(=O)N[CH-]C(N)=O	36.6
[NH]C(CC=O)CC(F)(F)F	[NH-]C(CC=O)CC(F)(F)F	38.9
COc1csc([NH])n1	COc1csc([NH-])n1	43.8
NCC1[CH]C(=O)N(Br)C1	NCC1[CH-]C(=O)N(Br)C1	49.8
O=S(=O)([CH]C1CC1)NCCO	O=S(=O)([CH-]C1CC1)NCCO	51.2
NC([CH]C=O)CC(F)(F)F	NC([CH-]C=O)CC(F)(F)F	53.0
[O]CCNS(=O)(=O)CC1CC1	O=S(=O)(CC1CC1)NCC[O-]	67.3
[C]#CCCOOC	[C-]#CCCOOC	69.7
C=CC1=N[N]C(F)=C1	C=Cc1cc(F)[n-]n1	70.0
O=S(=O)(CC1CC1)[N]CCO	O=S(=O)(CC1CC1)[N-]CCO	73.8
[NH]C(=O)CNC(=O)CN	[NH-]C(=O)CNC(=O)CN	76.2
NCC(=O)[N]CC(N)=O	NCC(=O)[N-]CC(N)=O	78.7